**Enthalpies of isomers (computed, gas phase, 298.15 K)**

C13H14BrFN4 (±0.3 kcal/mol)

isomer: ΔH relative to the lowest isomer listed (kcal/mol)
F[C@H]1CCC[C@H](Cc2cncc3nnncc23)[C@@H]1Br: 0.0
F[C@H]1CCC[C@@H](Cc2cncc3nnncc23)[C@@H]1Br: 0.7
F[C@H]1CCC[C@@H](Cc2cncc3nnncc23)[C@H]1Br: 1.2
F[C@H]1CCC[C@H](Cc2cncc3nnncc23)[C@H]1Br: 4.1

C10H17FS (±0.2 kcal/mol)

CC[C@H]1C[C@@]2(F)CCCC[C@H]2S1: 0.0
CC[C@H]1C[C@]2(F)CCCC[C@@H]2S1: 0.1
CC[C@H]1C[C@@]2(F)CCCC[C@@H]2S1: 0.5
CC[C@H]1C[C@]2(F)CCCC[C@H]2S1: 1.1

C9H6F3NO (±0.6 kcal/mol)

FC(F)(F)Oc1cccc2[nH]ccc12: 0.0
FC(F)(F)Oc1cccc2cc[nH]c12: 0.4
Nc1cc2ccc(C(F)(F)F)cc2o1: 1.4
Nc1ccc2cc(C(F)(F)F)oc2c1: 6.8
FC(F)(F)Oc1cccc2c[nH]cc12: 8.7
C#Cc1cc(C)cnc1OC(F)(F)F: 40.7
C#Cc1cc(C(F)(F)F)cc(CO)n1: 46.7
ON(C#Cc1ccccc1F)C(F)F: 94.5

C7H13NO (±0.19 kcal/mol)

C=CC/C=C/OCCN: 0.0
C=CC/C=C\OCCN: 1.1

C10H18ClNO2 (±0.6 kcal/mol)

CO[C@H]1CC[C@H](Cl)C[C@H](NC(C)=O)C1: 0.0
CC(=O)O[C@H]1CC[C@@H](N(C)C)[C@H](Cl)C1: 0.4
CO[C@@H]1CC[C@@](C(C)=O)([C@H](N)Cl)CC1: 6.1

C10H15NO (±0.2 kcal/mol)

C#C/C=C/CO[C@H](C=C)N(C)C: 0.0
C#C/C=C\CO[C@H](C=C)N(C)C: 0.7

C8H15NO2 (±0.2 kcal/mol)

CC[C@H]1C[C@@H](C(N)=O)CCO1: 0.0
CC[C@H]1C[C@H](C(N)=O)CCO1: 0.9

C12H12N6O2S (±0.9 kcal/mol)

CC(=O)Nc1cc(Sc2ncccc2C(N)=O)nc(N)n1: 0.0
OCCCc1ccnc2cc([C@H](O)c3nnns3)nnc12: 93.8